**Electron affinities of radicals, computed (gas phase, 298.15 K, ±0.6 kcal/mol)**

| radical | anion | electron affinity (kcal/mol) |
| --- | --- | --- |
| [CH2]C(=O)NCOC(=O)NCOC(C)=O | [CH2-]C(=O)NCOC(=O)NCOC(C)=O | 44.7 |
| CC(=O)[N]COC(=O)NCOC(C)=O | CC(=O)[N-]COC(=O)NCOC(C)=O | 70.7 |
| CC(=O)NCOC(=O)[N]COC(C)=O | CC(=O)NCOC(=O)[N-]COC(C)=O | 81.9 |
| [CH2]C(=O)OCNC(=O)OCNC(C)=O | [CH2-]C(=O)OCNC(=O)OCNC(C)=O | 52.8 |